Computed conformers (isolated molecules, atoms numbered as in the SMILES, hydrogens last, machine-learned potential, ±0.1 kcal/mol)

N#Cc1ccc(/C(=C\CO)C2CC2)cc1

conformer: shape | ΔE (kcal/mol)
- 1: C5-C6-C7-C8 135°; C7-C8-C9-O10 -132°; C8-C9-O10-H21 62°; C6-C7-C11-C12 165° | 0.00
- 2: C5-C6-C7-C8 -46°; C7-C8-C9-O10 101°; C8-C9-O10-H21 168°; C6-C7-C11-C12 166° | 0.04
- 3: C5-C6-C7-C8 138°; C7-C8-C9-O10 95°; C8-C9-O10-H21 59°; C6-C7-C11-C12 -72° | 0.67
- 4: C5-C6-C7-C8 -46°; C7-C8-C9-O10 -131°; C8-C9-O10-H21 -68°; C6-C7-C11-C12 165° | 1.10
- 5: C5-C6-C7-C8 -74°; C7-C8-C9-O10 123°; C8-C9-O10-H21 -58°; C6-C7-C11-C12 -85° | 1.18

NC(=O)c1sc(F)c(C=O)c1COC(F)(F)F

- 1: H18-N1-C2-O3 -158°; N1-C2-C4-S5 -165°; C6-C8-C9-O10 -176°; C8-C11-C12-O13 113°; C11-C12-O13-C14 -88°; hydrogen bond N1-H···O13 2.00 Å | 0.00
- 2: H18-N1-C2-O3 -7°; N1-C2-C4-S5 -161°; C6-C8-C9-O10 -178°; C8-C11-C12-O13 104°; C11-C12-O13-C14 -168°; hydrogen bond N1-H···O13 2.10 Å | 0.37
- 3: H18-N1-C2-O3 157°; N1-C2-C4-S5 -29°; C6-C8-C9-O10 -175°; C8-C11-C12-O13 110°; C11-C12-O13-C14 -88° | 3.43
- 4: H18-N1-C2-O3 -8°; N1-C2-C4-S5 -164°; C6-C8-C9-O10 -4°; C8-C11-C12-O13 110°; C11-C12-O13-C14 -85°; hydrogen bond N1-H···O13 2.06 Å | 4.01